Isomers (computed, gas phase, 298.15 K)

C7H14OSi (±0.4 kcal/mol)

isomer: enthalpy above the lowest of these (kcal/mol)
C=C/C=C\O[Si](C)(C)C: 0.0
O=C(C[SiH3])CC1CCC1: 47.2
C=CO[C@@H](/C=C/[SiH3])CC: 64.2
C[Si](C)(C)/C=C/[C@@H]1CO1: 42.1

C12H16O (±0.2 kcal/mol)

C=C/C=C(\C(=O)C#CC)C(C)(C)C: 0.0
C=C/C=C(/C(=O)C#CC)C(C)(C)C: 1.5

C9H12FNS2 (±0.6 kcal/mol)

Nc1ccc(CSSCCF)cc1: 0.0
NCCSSCc1ccc(F)cc1: 4.1

C6H7NO2 (±0.4 kcal/mol)

C#C[C@@H]1CC[C@H]1[N+](=O)[O-]: 114.5
COc1ccc(O)nc1: 6.5
COc1cnccc1O: 11.3
OCOc1ccccn1: 1.2
C[C@@H]1COC(=O)[C@H]1C#N: 0.0
OCc1ncccc1O: 3.0
C#CCC(O)(O)CC#N: 38.1
C#CN(C(=O)O)C1CC1: 51.4

C10H12N8O5 (±0.3 kcal/mol)

CO[C@@H]1C[C@@](O)([N+](=O)[O-])c2nnc(N(C)c3cnn[nH]3)nc2O1: 0.0
CO[C@@H]1C[C@](O)([N+](=O)[O-])c2nnc(N(C)c3cnn[nH]3)nc2O1: 1.0

C15H23N5O2 (±0.3 kcal/mol)

C[C@@H](c1cocn1)[C@H]1CCCC[C@@H](NC(=O)CNNC#N)C1: 1.9
C[C@@H](c1cocn1)[C@@H]1CCCC[C@H](NC(=O)CNNC#N)C1: 0.0
C[C@@H](c1cocn1)[C@@H]1CCCC[C@@H](NC(=O)CNNC#N)C1: 1.1
C[C@@H](c1cocn1)[C@H]1CCCC[C@H](NC(=O)CNNC#N)C1: 0.0

C10H18O2S (±0.6 kcal/mol)

CSCC(=O)O[C@@H](C)CC1CCC1: 10.2
C=C[C@@H](O/C=C/C(C)(C)C)[S@](C)=O: 50.6
C=C[C@@H](O/C=C/[S@](C)=O)C(C)(C)C: 48.5
CC(=O)CCC(=S)OCC(C)(C)C: 0.0
C[S@@](=O)[C@@H]1CC[C@H](C(C)(C)C)C1=O: 9.9

C9H6F3N3O3 (±0.8 kcal/mol)

O=C(c1onc2cnnc(CCO)c12)C(F)(F)F: 37.8
Oc1ccc(OC(F)(F)F)c(Oc2cnn[nH]2)c1: 0.0